**Computed effects of one substituent (gas phase, 298.15 K, ±0.02 eV)**

Bond dissociation enthalpy:

| substituent | molecule | product | bond dissociation enthalpy (eV) |
| --- | --- | --- | --- |
| propynyl | CC#CCC(=O)CCC#N | CC#CCC(=O)[CH]CC#N + [H] | 4.062 |
| methylsulfinyl | CS(=O)CC(=O)CCC#N | CS(=O)CC(=O)[CH]CC#N + [H] | 4.068 |
| 4-(trifluoromethyl)phenyl | N#CCCC(=O)Cc1ccc(C(F)(F)F)cc1 | N#CC[CH]C(=O)Cc1ccc(C(F)(F)F)cc1 + [H] | 4.073 |
| 4-fluorophenyl | N#CCCC(=O)Cc1ccc(F)cc1 | N#CC[CH]C(=O)Cc1ccc(F)cc1 + [H] | 4.078 |
| methyl | CCC(=O)CCC#N | CCC(=O)[CH]CC#N + [H] | 4.081 |
| H | CC(=O)CCC#N | CC(=O)[CH]CC#N + [H] | 4.081 |
| trimethylsilyl | C[Si](C)(C)CC(=O)CCC#N | C[Si](C)(C)CC(=O)[CH]CC#N + [H] | 4.106 |

Deprotonation enthalpy:

| substituent | molecule | product | deprotonation enthalpy (eV) |
| --- | --- | --- | --- |
| acetamido | CC(=O)NCOC(=O)C(N)C(N)=O | CC(=O)NCOC(=O)C([NH-])C(N)=O | 15.593 |
| methylsulfonyl | CS(=O)(=O)COC(=O)C(N)C(N)=O | CS(=O)(=O)COC(=O)C([NH-])C(N)=O | 15.649 |
| carboxy | NC(=O)C(N)C(=O)OCC(=O)O | [NH-]C(C(N)=O)C(=O)OCC(=O)O | 15.699 |
| carbamoyl | NC(=O)COC(=O)C(N)C(N)=O | [NH-]C(C(N)=O)C(=O)OCC(N)=O | 15.849 |
| nitro | NC(=O)C(N)C(=O)OC[N+](=O)[O-] | [NH-]C(C(N)=O)C(=O)OC[N+](=O)[O-] | 15.859 |
| cyano | N#CCOC(=O)C(N)C(N)=O | N#CCOC(=O)C([NH-])C(N)=O | 15.871 |
| trifluoromethyl | NC(=O)C(N)C(=O)OCC(F)(F)F | [NH-]C(C(N)=O)C(=O)OCC(F)(F)F | 15.921 |
| chloro | NC(=O)C(N)C(=O)OCCl | [NH-]C(C(N)=O)C(=O)OCCl | 15.953 |
| bromo | NC(=O)C(N)C(=O)OCBr | [NH-]C(C(N)=O)C(=O)OCBr | 15.979 |
| aminomethyl | NCCOC(=O)C(N)C(N)=O | [NH-]C(C(N)=O)C(=O)OCCN | 15.999 |
| hydroxy | NC(=O)C(N)C(=O)OCO | [NH-]C(C(N)=O)C(=O)OCO | 16.026 |
| mercapto | NC(=O)C(N)C(=O)OCS | [NH-]C(C(N)=O)C(=O)OCS | 16.028 |
| fluoro | NC(=O)C(N)C(=O)OCF | [NH-]C(C(N)=O)C(=O)OCF | 16.041 |
| phenyl | NC(=O)C(N)C(=O)OCc1ccccc1 | [NH-]C(C(N)=O)C(=O)OCc1ccccc1 | 16.090 |
| isopropyl | CC(C)COC(=O)C(N)C(N)=O | CC(C)COC(=O)C([NH-])C(N)=O | 16.097 |
| vinyl | C=CCOC(=O)C(N)C(N)=O | C=CCOC(=O)C([NH-])C(N)=O | 16.121 |
| cyclopropyl | NC(=O)C(N)C(=O)OCC1CC1 | [NH-]C(C(N)=O)C(=O)OCC1CC1 | 16.128 |
| benzyl | NC(=O)C(N)C(=O)OCCc1ccccc1 | [NH-]C(C(N)=O)C(=O)OCCc1ccccc1 | 16.129 |
| methyl | CCOC(=O)C(N)C(N)=O | CCOC(=O)C([NH-])C(N)=O | 16.181 |
| ethyl | CCCOC(=O)C(N)C(N)=O | CCCOC(=O)C([NH-])C(N)=O | 16.215 |

Hydrolysis of the C(=O)-O bond with O:

| substituent | molecule | product | reaction enthalpy (eV) |
| --- | --- | --- | --- |
| carbamoyl | NC(=O)C(O)C(=O)OCC1CC1 | NC(=O)C(O)C(=O)O + OCC1CC1 | 0.023 |
| acetyl | CC(=O)C(O)C(=O)OCC1CC1 | CC(=O)C(O)C(=O)O + OCC1CC1 | 0.093 |
| formyl | O=CC(O)C(=O)OCC1CC1 | O=CC(O)C(=O)O + OCC1CC1 | 0.123 |
| carboxy | O=C(O)C(O)C(=O)OCC1CC1 | O=C(O)C(O)C(=O)O + OCC1CC1 | 0.126 |
| cyclopropyl | O=C(OCC1CC1)C(O)C1CC1 | O=C(O)C(O)C1CC1 + OCC1CC1 | 0.213 |
| vinyl | C=CC(O)C(=O)OCC1CC1 | C=CC(O)C(=O)O + OCC1CC1 | 0.216 |
| hydroxymethyl | O=C(OCC1CC1)C(O)CO | O=C(O)C(O)CO + OCC1CC1 | 0.220 |
| ethyl | CCC(O)C(=O)OCC1CC1 | CCC(O)C(=O)O + OCC1CC1 | 0.223 |
| ethynyl | C#CC(O)C(=O)OCC1CC1 | C#CC(O)C(=O)O + OCC1CC1 | 0.228 |
| isopropyl | CC(C)C(O)C(=O)OCC1CC1 | CC(C)C(O)C(=O)O + OCC1CC1 | 0.228 |
| methylsulfonyl | CS(=O)(=O)C(O)C(=O)OCC1CC1 | CS(=O)(=O)C(O)C(=O)O + OCC1CC1 | 0.236 |
| phenyl | O=C(OCC1CC1)C(O)c1ccccc1 | O=C(O)C(O)c1ccccc1 + OCC1CC1 | 0.237 |
| tert-butyl | CC(C)(C)C(O)C(=O)OCC1CC1 | CC(C)(C)C(O)C(=O)O + OCC1CC1 | 0.238 |
| mercapto | O=C(OCC1CC1)C(O)S | O=C(O)C(O)S + OCC1CC1 | 0.239 |
| hydroxy | O=C(OCC1CC1)C(O)O | O=C(O)C(O)O + OCC1CC1 | 0.241 |
| benzyl | O=C(OCC1CC1)C(O)Cc1ccccc1 | O=C(O)C(O)Cc1ccccc1 + OCC1CC1 | 0.242 |
| methylthio | CSC(O)C(=O)OCC1CC1 | CSC(O)C(=O)O + OCC1CC1 | 0.245 |
| chloro | O=C(OCC1CC1)C(O)Cl | O=C(O)C(O)Cl + OCC1CC1 | 0.249 |
| trifluoromethyl | O=C(OCC1CC1)C(O)C(F)(F)F | O=C(O)C(O)C(F)(F)F + OCC1CC1 | 0.255 |
| bromo | O=C(OCC1CC1)C(O)Br | O=C(O)C(O)Br + OCC1CC1 | 0.255 |